## Proton affinities of O=C(O)C(NF)B(O)O, calculated (gas phase, 298.15 K, from a machine-learned potential, ±2 kJ/mol)

ion formed	atom	proton affinity (kJ/mol)
O=C(O)C([NH2+]F)B(O)O	N	852
OB(O)C(NF)C(O)=[OH+]	O	825